Conformers, calculated (gas phase, atoms numbered as in the SMILES, hydrogens last, machine-learned potential, ±0.4 kJ/mol)

**OCC[C@@H]1N[C@@H]1[SiH3]**

conformer: shape, relative energy (kJ/mol)
- 1: H8-O1-C2-C3 -38°; O1-C2-C3-C4 71°; C2-C3-C4-N5 -62°; hydrogen bond O1-H···N5 2.05 Å, 0.0
- 2: H8-O1-C2-C3 178°; O1-C2-C3-C4 -63°; C2-C3-C4-N5 -79°, 5.9
- 3: H8-O1-C2-C3 -73°; O1-C2-C3-C4 60°; C2-C3-C4-N5 -9°; hydrogen bond O1-H···N5 2.00 Å, 7.0
- 4: H8-O1-C2-C3 -180°; O1-C2-C3-C4 63°; C2-C3-C4-N5 154°, 7.3
- 5: H8-O1-C2-C3 70°; O1-C2-C3-C4 -60°; C2-C3-C4-N5 -3°; hydrogen bond O1-H···N5 2.13 Å, 7.7

**OCC[C@@H]1N[C@H]1[SiH3]**

- 1: H8-O1-C2-C3 55°; O1-C2-C3-C4 -66°; C2-C3-C4-N5 29°; hydrogen bond O1-H···N5 2.00 Å, 0.0
- 2: H8-O1-C2-C3 -36°; O1-C2-C3-C4 71°; C2-C3-C4-N5 -65°; hydrogen bond O1-H···N5 2.05 Å, 2.3
- 3: H8-O1-C2-C3 176°; O1-C2-C3-C4 -64°; C2-C3-C4-N5 -79°, 8.5
- 4: H8-O1-C2-C3 -65°; O1-C2-C3-C4 61°; C2-C3-C4-N5 -78°, 9.6
- 5: H8-O1-C2-C3 -178°; O1-C2-C3-C4 62°; C2-C3-C4-N5 153°, 10.4